## Reaction enthalpies from bond strengths (calculated, isolated molecules, 298.15 K, bond dissociation enthalpies in kJ/mol, machine-learned potential, ±3 kJ/mol)

CC(=O)OC1CCC(=O)C(C(N)=O)C1 + C (methane) -> CC(=O)OC1CCC(=O)C(C)C1 + NC=O (formamide): ΔH 37.9 kJ/mol
  broken: C-C in CC(=O)OC1CCC(=O)C(C(N)=O)C1 335.2, C-H in C (methane) 438.0
  formed: C-C in CC(=O)OC1CCC(=O)C(C)C1 342.7, C-H in NC=O (formamide) 392.6

CC(=O)OC1CCC(=O)C(C)C1 + [H][H] (hydrogen) -> CC1CC(O)CCC1=O + CC=O (acetaldehyde): ΔH 40.3 kJ/mol
  broken: O-C in CC(=O)OC1CCC(=O)C(C)C1 422.6, H-H in [H][H] (hydrogen) 435.4
  formed: O-H in CC1CC(O)CCC1=O 444.8, C-H in CC=O (acetaldehyde) 372.9

CC(=O)OC1CCC(=O)C(C=O)C1 + S (hydrogen sulfide) -> CC(=O)OS + O=CC1CCCCC1=O: ΔH 89.3 kJ/mol
  broken: O-C in CC(=O)OC1CCC(=O)C(C=O)C1 380.1, S-H in S (hydrogen sulfide) 380.5
  formed: O-S in CC(=O)OS 255.4, C-H in O=CC1CCCCC1=O 415.9

CC(=O)OC1CCC(=O)C(CO)C1 + BrBr (bromine) -> CC(=O)OBr + O=C1CCC(Br)CC1CO: ΔH 93.0 kJ/mol
  broken: O-C in CC(=O)OC1CCC(=O)C(CO)C1 379.4, Br-Br in BrBr (bromine) 192.5
  formed: O-Br in CC(=O)OBr 177.8, C-Br in O=C1CCC(Br)CC1CO 301.1

CC(=O)OC1CCC(=O)C(Cc2ccccc2)C1 + CCl (chloromethane) -> CCc1ccccc1 (ethylbenzene) + CC(=O)OC1CCC(=O)C(Cl)C1: ΔH 6.5 kJ/mol
  broken: C-C in CC(=O)OC1CCC(=O)C(Cc2ccccc2)C1 291.7, C-Cl in CCl (chloromethane) 349.7
  formed: C-C in CCc1ccccc1 (ethylbenzene) 324.2, C-Cl in CC(=O)OC1CCC(=O)C(Cl)C1 310.7

CC(=O)OC1CCC(=O)C(N)C1 + ClCl (chlorine) -> NC1CC(Cl)CCC1=O + CC(=O)OCl: ΔH 65.8 kJ/mol
  broken: C-O in CC(=O)OC1CCC(=O)C(N)C1 377.7, Cl-Cl in ClCl (chlorine) 242.0
  formed: C-Cl in NC1CC(Cl)CCC1=O 357.2, O-Cl in CC(=O)OCl 196.7

CC(=O)OC1CCC(=O)C(S(C)(=O)=O)C1 + CCl (chloromethane) -> COC(C)=O (methyl acetate) + CS(=O)(=O)C1CC(Cl)CCC1=O: ΔH 7.7 kJ/mol
  broken: O-C in CC(=O)OC1CCC(=O)C(S(C)(=O)=O)C1 378.4, C-Cl in CCl (chloromethane) 349.7
  formed: O-C in COC(C)=O (methyl acetate) 364.8, C-Cl in CS(=O)(=O)C1CC(Cl)CCC1=O 355.6